# Calculated bond strengths of C=CCC=Cc1cccc([N+](=O)[O-])c1 (isolated molecules, 298.15 K, from a machine-learned potential, ±0.6 kcal/mol)

| bond | radicals formed | bond dissociation enthalpy (kcal/mol) |
| --- | --- | --- |
| C-C | [CH]=C (vinyl radical) + [CH2]C=Cc1cccc([N+](=O)[O-])c1 | 81.6 |
| C-C | [CH2]C=C (allyl radical) + [CH]=Cc1cccc([N+](=O)[O-])c1 | 86.6 |
| C-C | [CH]=CCC=C + O=[N+]([O-])c1c[c]ccc1 | 117.8 |
| C-H | [CH]=CCC=Cc1cccc([N+](=O)[O-])c1 + [H] (hydrogen atom) | 111.3 |
| C-H | C=[C]CC=Cc1cccc([N+](=O)[O-])c1 + [H] (hydrogen atom) | 108.2 |
| C-H | C=C[CH]C=Cc1cccc([N+](=O)[O-])c1 + [H] (hydrogen atom) | 74.6 |
| C-H | C=CC[C]=Cc1cccc([N+](=O)[O-])c1 + [H] (hydrogen atom) | 108.5 |
| C-H | C=CCC=[C]c1cccc([N+](=O)[O-])c1 + [H] (hydrogen atom) | 104.8 |
| C-H | C=CCC=Cc1[c]ccc([N+](=O)[O-])c1 + [H] (hydrogen atom) | 112.7 |
| C-H | C=CCC=Cc1c[c]cc([N+](=O)[O-])c1 + [H] (hydrogen atom) | 113.4 |
| C-H | C=CCC=Cc1cc[c]c([N+](=O)[O-])c1 + [H] (hydrogen atom) | 115.9 |
| C-H | C=CCC=Cc1[c]c([N+](=O)[O-])ccc1 + [H] (hydrogen atom) | 114.8 |
| C-N | C=CCC=Cc1c[c]ccc1 + O=[N+][O-] | 73.6 |